A distorted molecule, calculated positions (bohr) and forces (hartree/bohr, ±0.00018). Atoms in the order of the SMILES, hydrogens last

# C=C(C)/C=C\OCC(=C)CN

Energy above the relaxed shape: 0.0129 hartree

C1: at (-7.126, -3.948, -0.867); force (-0.0027, 0.0021, 0.0042)
C2: at (-4.645, -3.371, -0.715); force (-0.0161, -0.0141, -0.0238)
C3: at (-2.932, -4.421, -2.749); force (0.0279, -0.0186, 0.0368)
C4: at (-3.750, -1.739, 1.256); force (0.0137, 0.0126, 0.0133)
C5: at (-1.361, -0.955, 1.687); force (-0.0033, 0.0015, -0.0062)
O6: at (0.693, -1.572, 0.242); force (-0.0235, -0.0116, 0.0001)
C7: at (2.893, -0.276, 0.836); force (0.0049, 0.0213, 0.0178)
C8: at (3.036, 2.325, -0.383); force (0.0341, -0.0172, 0.0333)
C9: at (1.308, 3.205, -1.887); force (-0.0273, 0.0171, -0.0324)
C10: at (5.304, 3.874, 0.438); force (-0.0450, 0.0381, -0.0017)
N11: at (5.025, 4.569, 3.098); force (0.0385, -0.0117, 0.0121)
H12: at (-8.418, -3.158, 0.529); force (0.0001, -0.0045, -0.0045)
H13: at (-7.891, -5.179, -2.353); force (0.0047, 0.0076, 0.0087)
H14: at (-4.020, -5.552, -4.052); force (0.0004, -0.0045, -0.0019)
H15: at (-1.333, -5.590, -1.791); force (-0.0283, 0.0164, -0.0200)
H16: at (-1.975, -2.938, -3.737); force (0.0052, 0.0092, -0.0071)
H17: at (-5.117, -0.955, 2.599); force (0.0038, -0.0067, -0.0063)
H18: at (-1.002, 0.332, 3.240); force (0.0033, -0.0005, 0.0000)
H19: at (4.454, -1.414, 0.206); force (0.0075, -0.0059, -0.0040)
H20: at (3.064, -0.086, 2.933); force (0.0013, 0.0016, -0.0143)
H21: at (1.409, 5.076, -2.725); force (0.0044, -0.0013, 0.0035)
H22: at (-0.285, 2.108, -2.522); force (-0.0027, -0.0043, 0.0043)
H23: at (6.987, 2.886, 0.238); force (0.0313, -0.0212, -0.0040)
H24: at (5.392, 5.586, -0.777); force (0.0014, -0.0104, 0.0013)
H25: at (6.654, 5.419, 3.766); force (-0.0164, -0.0083, -0.0067)
H26: at (3.607, 5.727, 3.448); force (-0.0170, 0.0134, -0.0025)

Bond to hydrogen, length, relaxed length, force on H away from its neighbour:
C1–H12 2.060 2.043 -0.0048
C1–H13 2.076 2.043 -0.0125
C3–H14 2.040 2.057 0.0035
C3–H15 2.200 2.057 -0.0380
C3–H16 2.023 2.059 0.0127
C4–H17 2.071 2.045 -0.0091
C5–H18 2.049 2.049 0.0003
C7–H19 2.032 2.060 0.0103
C7–H20 2.113 2.065 -0.0139
C9–H21 2.053 2.044 -0.0024
C9–H22 2.036 2.041 0.0031
C10–H23 1.962 2.065 0.0379
C10–H24 2.101 2.068 -0.0092
N11–H25 1.955 1.911 -0.0196
N11–H26 1.864 1.911 0.0208